Calculated bonds broken and formed (gas phase, 298.15 K, bond dissociation enthalpies in kcal/mol, from a machine-learned potential, ±0.6 kcal/mol)

CC(C)(C)c1cc2ccc(S)cc2o1 + Cl -> CC(C)(Cl)c1cc2ccc(S)cc2o1 + C
Broken: C-C in CC(C)(C)c1cc2ccc(S)cc2o1 72.3, Cl-H in Cl 103.0
Formed: C-Cl in CC(C)(Cl)c1cc2ccc(S)cc2o1 67.0, C-H in C 104.7
ΔH = 175.3 - 171.7 = 3.6 kcal/mol